**Heats of reaction (computed, gas phase, 298.15 K, ±0.03 eV)**

{"reaction": "COC(=O)c1cccnc1C(N)=O + O[N+](=O)[O-] ⇌ COC(=O)c1c([N+](=O)[O-])ccnc1C(N)=O + O", "delta_h_ev": -1.034, "gibbs_energy_of_reaction_ev": -0.962}
{"reaction": "COc1ccc(CC(C)=O)[nH]1 + ClCl ⇌ COc1ccc(C(Cl)C(C)=O)[nH]1 + Cl", "delta_h_ev": -1.219, "gibbs_energy_of_reaction_ev": -1.186}
{"reaction": "CC(=O)NCN=CCO + ClCl ⇌ CC(=O)NC(Cl)N=CCO + Cl", "delta_h_ev": -1.268, "gibbs_energy_of_reaction_ev": -1.251}
{"reaction": "NCc1cccnn1 + O[N+](=O)[O-] ⇌ NCc1ccc([N+](=O)[O-])nn1 + O", "delta_h_ev": -1.136, "gibbs_energy_of_reaction_ev": -1.081}
{"reaction": "NCC(=O)NCC(=O)O + ClCl ⇌ NC(Cl)C(=O)NCC(=O)O + Cl", "delta_h_ev": -1.356, "gibbs_energy_of_reaction_ev": -1.363}
{"reaction": "NC(=O)CCC(=O)[SiH3] + C ⇌ CCCC(=O)[SiH3] + NC=O", "delta_h_ev": 0.456, "gibbs_energy_of_reaction_ev": 0.310}
{"reaction": "O=C(Oc1ccccc1)c1cocn1 + O[N+](=O)[O-] ⇌ O=C(Oc1ccccc1[N+](=O)[O-])c1cocn1 + O", "delta_h_ev": -1.115, "gibbs_energy_of_reaction_ev": -1.034}
{"reaction": "COC1CN(NC(C)=O)CCO1 + C ⇌ CC + COC1CN(NC=O)CCO1", "delta_h_ev": 0.349, "gibbs_energy_of_reaction_ev": 0.346}
{"reaction": "CS(=O)(=O)c1cccc(OCC(=O)O)c1 ⇌ COc1cccc(S(C)(=O)=O)c1 + O=C=O", "delta_h_ev": -0.367, "gibbs_energy_of_reaction_ev": -0.843}
{"reaction": "COC(=O)C=C(O)CC(F)(F)F + O ⇌ CO + O=C(O)C=C(O)CC(F)(F)F", "delta_h_ev": 0.219, "gibbs_energy_of_reaction_ev": 0.165}
{"reaction": "CC(=O)c1cccc(OCc2ccccc2)c1 + ClCl ⇌ CC(=O)c1cccc(OC(Cl)c2ccccc2)c1 + Cl", "delta_h_ev": -1.325, "gibbs_energy_of_reaction_ev": -1.309}
{"reaction": "FC(F)(F)c1csc(Cl)n1 + O[N+](=O)[O-] ⇌ O=[N+]([O-])c1sc(Cl)nc1C(F)(F)F + O", "delta_h_ev": -0.695, "gibbs_energy_of_reaction_ev": -0.623}